# Reaction enthalpies from bond strengths (computed, gas phase, 298.15 K, bond dissociation enthalpies in kcal/mol, ±0.7 kcal/mol)

COC(=O)c1ccc2nc(C(=O)OC)[nH]c2c1 + Cl → COC(=O)c1nc2cc(Cl)c(C(=O)OC)cc2[nH]1 + [H][H]: ΔH 21.4 kcal/mol
  broken: C-H in COC(=O)c1ccc2nc(C(=O)OC)[nH]c2c1 114.1, Cl-H in Cl 103.0
  formed: C-Cl in COC(=O)c1nc2cc(Cl)c(C(=O)OC)cc2[nH]1 91.6, H-H in [H][H] 104.1

COC(=O)c1ccc2nc(C(C)(C)C)[nH]c2c1 + ClCl → COC(=O)Cl + CC(C)(C)c1nc2ccc(Cl)cc2[nH]1: ΔH -16.0 kcal/mol
  broken: C-C in COC(=O)c1ccc2nc(C(C)(C)C)[nH]c2c1 109.3, Cl-Cl in ClCl 57.8
  formed: C-Cl in COC(=O)Cl 86.0, C-Cl in CC(C)(C)c1nc2ccc(Cl)cc2[nH]1 97.1

COC(=O)c1ccc2nc(C(C)=O)[nH]c2c1 + OO → CO + COC(=O)c1ccc2nc(C(=O)O)[nH]c2c1: ΔH -63.3 kcal/mol
  broken: C-C in COC(=O)c1ccc2nc(C(C)=O)[nH]c2c1 91.4, O-O in OO 50.1
  formed: C-O in CO 91.8, C-O in COC(=O)c1ccc2nc(C(=O)O)[nH]c2c1 113.0